## Computed bond dissociation enthalpy by substituent (gas phase, 298.15 K, ±0.5 kcal/mol)

substituent	molecule	product	bond dissociation enthalpy (kcal/mol)
4-cyanophenyl	CC#CN(C(=O)O)c1ccc(C#N)cc1	CC#CN([C]=O)c1ccc(C#N)cc1 + [OH]	107.6
nitro	CC#CN(C(=O)O)[N+](=O)[O-]	CC#CN([C]=O)[N+](=O)[O-] + [OH]	107.6
4-chlorophenyl	CC#CN(C(=O)O)c1ccc(Cl)cc1	CC#CN([C]=O)c1ccc(Cl)cc1 + [OH]	107.7
trifluoromethyl	CC#CN(C(=O)O)C(F)(F)F	CC#CN([C]=O)C(F)(F)F + [OH]	108.7
H	CC#CNC(=O)O	CC#CN[C]=O + [OH]	109.9
cyanomethyl	CC#CN(CC#N)C(=O)O	CC#CN([C]=O)CC#N + [OH]	110.1
dihydroxyboryl	CC#CN(B(O)O)C(=O)O	CC#CN([C]=O)B(O)O + [OH]	111.4